Bond dissociation enthalpies (calculated, isolated molecules, 298.15 K, ±0.5 kcal/mol)

C[Si](C)(C)CC(=O)OCCN

bond,radicals formed,bond dissociation enthalpy (kcal/mol)
C-H,[CH2][Si](C)(C)CC(=O)OCCN + [H] (hydrogen atom),101.4
N-H,C[Si](C)(C)CC(=O)OCC[NH] + [H] (hydrogen atom),101.3
C-O,C[Si](C)(C)C[C]=O + NCC[O],100.1
C-H,C[Si](C)(C)CC(=O)O[CH]CN + [H] (hydrogen atom),98.3
C-H,C[Si](C)(C)[CH]C(=O)OCCN + [H] (hydrogen atom),97.3
C-C,[CH2][Si](C)(C)C + NCCO[C]=O,94.9
C-Si,[CH3] (methyl radical) + C[Si](C)CC(=O)OCCN,92.7
C-Si,C[Si](C)C + [CH2]C(=O)OCCN,91.0
C-O,C[Si](C)(C)CC([O])=O + [CH2]CN,89.7
C-H,C[Si](C)(C)CC(=O)OC[CH]N + [H] (hydrogen atom),89.4
C-N,[CH2]COC(=O)C[Si](C)(C)C + [NH2] (amino radical),87.5
C-C,[CH2]OC(=O)C[Si](C)(C)C + [CH2]N,83.3

C[Si](C)(C)COC(=O)CCC#N

bond,radicals formed,bond dissociation enthalpy (kcal/mol)
C-C,[CH2]CC(=O)OC[Si](C)(C)C + [C]#N,120.9
C-H,[CH2][Si](C)(C)COC(=O)CCC#N + [H] (hydrogen atom),101.1
C-H,C[Si](C)(C)COC(=O)[CH]CC#N + [H] (hydrogen atom),96.1
C-H,C[Si](C)(C)[CH]OC(=O)CCC#N + [H] (hydrogen atom),94.0
C-C,C[Si](C)(C)CO[C]=O + [CH2]CC#N,94.0
C-H,C[Si](C)(C)COC(=O)C[CH]C#N + [H] (hydrogen atom),93.4
C-Si,[CH3] (methyl radical) + C[Si](C)COC(=O)CCC#N,92.7
C-O,C[Si](C)(C)C[O] + N#CCC[C]=O,92.1
C-Si,C[Si](C)C + [CH2]OC(=O)CCC#N,87.6
C-O,[CH2][Si](C)(C)C + N#CCCC([O])=O,86.0
C-C,[CH2]C(=O)OC[Si](C)(C)C + [CH2]C#N,79.7